Computed bond dissociation enthalpies (isolated molecules, 298.15 K, machine-learned potential, ±1.9 kJ/mol)

**BrC1C=CC=CC=C1**

bond	radicals formed	bond dissociation enthalpy (kJ/mol)
C-Br	[Br] + [CH]1C=CC=CC=C1	188
C-H	Br[C]1C=CC=CC=C1 + [H]	314
C-H	BrC1C=[C]C=CC=C1 + [H]	451
C-H	BrC1C=C[C]=CC=C1 + [H]	456
C-H	BrC1[C]=CC=CC=C1 + [H]	456

**C=CC1C=CC=CC=C1**

bond	radicals formed	bond dissociation enthalpy (kJ/mol)
C-H	C=C[C]1C=CC=CC=C1 + [H]	281
C-C	[CH]=C + [CH]1C=CC=CC=C1	304
C-H	C=CC1C=[C]C=CC=C1 + [H]	446
C-H	C=CC1[C]=CC=CC=C1 + [H]	453
C-H	C=[C]C1C=CC=CC=C1 + [H]	454
C-H	C=CC1C=C[C]=CC=C1 + [H]	454
C-H	[CH]=CC1C=CC=CC=C1 + [H]	464

**CC1C=CC=CC=C1**

bond	radicals formed	bond dissociation enthalpy (kJ/mol)
C-C	[CH3] + [CH]1C=CC=CC=C1	269
C-H	C[C]1C=CC=CC=C1 + [H]	307
C-H	[CH2]C1C=CC=CC=C1 + [H]	428
C-H	CC1C=[C]C=CC=C1 + [H]	449
C-H	CC1C=C[C]=CC=C1 + [H]	452
C-H	CC1[C]=CC=CC=C1 + [H]	458